Calculated electron affinities of radicals (gas phase, 298.15 K, from a machine-learned potential, ±0.5 kcal/mol)

radical: anion | electron affinity (kcal/mol)
- [CH2]C(=O)c1nc(C)c[nH]1: [CH2-]C(=O)c1nc(C)c[nH]1 | 49.9
- [CH2]C(=O)c1nc(C(C)C)c[nH]1: [CH2-]C(=O)c1nc(C(C)C)c[nH]1 | 50.6
- [CH2]C(=O)c1nc(CN)c[nH]1: [CH2-]C(=O)c1nc(CN)c[nH]1 | 53.0
- CC(=O)C1=NC(C(C)C)=C[N]1: CC(=O)c1nc(C(C)C)c[n-]1 | 71.7
- CC(=O)C1=NC(CN)=C[N]1: CC(=O)c1nc(CN)c[n-]1 | 74.0